**Calculated bonds broken and formed (isolated molecules, 298.15 K, bond dissociation enthalpies in kJ/mol, ±2 kJ/mol)**

CC=C=CC1CO1 + ClCl → ClC1CO1 + CC=C=CCl: ΔH -69.5 kJ/mol
  broken: C-C in CC=C=CC1CO1 359.1, Cl-Cl in ClCl 242.0
  formed: C-Cl in ClC1CO1 373.3, C-Cl in CC=C=CCl 297.3